Reaction energies, computed (gas phase, 298.15 K, from a machine-learned potential, ±3 kJ/mol):

reaction	reaction enthalpy (kJ/mol)	ΔG (kJ/mol)	log10 K
Cc1nc(C(C)C)co1 + FC(F)F ⇌ CC(C)c1coc(C(F)(F)F)n1 + C	17	26	-4.5
CCC + Cc1coc(C(F)(F)F)n1 ⇌ CC(C)c1coc(C(F)(F)F)n1 + C	-18	-9	1.6
CC(C)c1nc(C(F)(F)F)oc1Cl + Cl ⇌ CC(C)c1coc(C(F)(F)F)n1 + ClCl	106	104	-18.2
CC(CCl)c1coc(C(F)(F)F)n1 + Cl ⇌ CC(C)c1coc(C(F)(F)F)n1 + ClCl	119	116	-20.3
CN=Cc1nc(C(C)C)co1 + O ⇌ CC(C)c1coc(C=O)n1 + CN	30	25	-4.3
CC(C)c1nc(C=O)oc1Cl + Cl ⇌ CC(C)c1coc(C=O)n1 + ClCl	108	106	-18.5
COC(O)c1nc(C(C)C)co1 ⇌ CC(C)c1coc(C=O)n1 + CO	49	-4	0.7
CC(C)c1coc(C=NO)n1 + O ⇌ CC(C)c1coc(C=O)n1 + NO	64	55	-9.6
CC(C)c1coc(C(N)Cl)n1 + Cl ⇌ CC(C)c1coc(CN)n1 + ClCl	134	129	-22.6
CC(C)(Cl)c1coc(CN)n1 + Cl ⇌ CC(C)c1coc(CN)n1 + ClCl	133	128	-22.3
CCC + Cc1coc(CN)n1 ⇌ CC(C)c1coc(CN)n1 + C	-17	-9	1.6
CN + Cc1nc(C(C)C)co1 ⇌ CC(C)c1coc(CN)n1 + C	-15	-7	1.2